## Geometry, calculated (gas phase, Å, at the energy minimum)

### C[Si](C)(C)[C@@H]1CC[C@@H](O[C@]23NCO[C@H](S(N)(=O)=O)[C@@]2(Cl)S3)S1, C11H21ClN2O4S3Si

43
C11H21ClN2O4S3Si
H 1.07 -0.97 -5.40
C 0.60 -0.41 3.72
H -1.97 0.67 -4.56
H -0.22 -1.79 0.86
C 1.22 0.71 0.38
S 2.21 -0.86 3.01
C -0.43 1.72 -1.08
C 0.83 2.01 -0.28
H -0.85 1.47 -5.66
Cl 0.47 1.17 4.47
O 0.09 -2.76 3.96
C 1.79 1.78 -3.73
Si 0.33 0.61 -3.66
C -0.22 0.40 -1.86
O 0.33 0.54 1.49
H 2.24 0.68 0.75
O -2.61 -2.38 4.13
S -1.98 -1.17 4.53
H 0.13 -1.52 5.52
H -1.14 -0.19 -1.84
C -0.15 -1.50 4.47
C 0.03 -2.92 2.55
N -2.26 -0.02 3.42
H 2.63 1.40 -3.14
H -2.66 -0.38 2.56
H 1.00 -3.32 2.25
H 1.65 2.31 -0.94
H -1.27 1.61 -0.40
C 0.50 -0.56 2.26
C -1.11 1.33 -4.61
H 0.68 2.78 0.47
H 1.54 2.77 -3.36
H -0.66 2.54 -1.76
H -1.41 2.30 -4.21
O -2.23 -0.58 5.81
S 1.05 -0.54 -0.92
N -0.28 -1.68 1.86
H 2.13 1.89 -4.76
H -2.69 0.80 3.81
H -0.77 -3.63 2.32
H -0.04 -1.75 -4.28
H 1.63 -1.49 -3.81
C 0.79 -1.06 -4.35

Rotational constants (GHz): 0.417, 0.101, 0.099

### C[Si](C)(C)[C@@H]1CC[C@@H](OCCO)[C@@H]2CC[C@H]21, C13H26O2Si

42
C13H26O2Si
C 1.04 1.33 -1.01
O 2.07 -0.11 -5.47
H 0.44 2.59 3.78
C 0.64 0.04 -1.72
H -0.07 -0.45 4.34
H 2.09 -2.13 -5.36
C -2.89 1.21 2.03
C -0.41 -0.63 0.45
H 1.04 2.15 -1.74
H 0.56 -3.29 -0.83
C -1.08 -0.32 3.95
H 1.57 -1.11 -0.19
H -3.25 0.28 1.60
H 1.47 -2.25 -2.96
H 1.00 0.39 1.68
H -3.57 1.49 2.84
C 2.27 -1.28 -4.70
H -0.95 -2.46 -1.29
H -1.21 2.91 4.29
H 0.29 -1.29 -3.88
H 3.30 -1.33 -4.34
C -0.59 2.65 3.43
H -0.35 0.14 -2.18
C 0.01 0.59 1.25
H -1.74 -0.09 4.79
H 0.57 2.61 0.65
H -1.43 -2.52 1.20
H -0.84 1.97 -0.17
C 1.32 -1.33 -3.53
C -0.49 -2.12 0.83
C 0.16 1.71 0.19
O 1.60 -0.19 -2.74
H 2.07 0.62 -4.85
H 2.07 1.21 -0.68
Si -1.14 1.04 2.66
H -1.36 -0.39 -0.05
C -0.07 -2.42 -0.64
H -2.97 1.98 1.26
H -0.65 3.48 2.72
C 0.58 -1.02 -0.65
H 0.31 -2.40 1.52
H -1.40 -1.28 3.53

Rotational constants (GHz): 1.043, 0.208, 0.187